Electron affinities of radicals, computed (gas phase, 298.15 K, from a machine-learned potential, ±0.02 eV):

{"radical": "[CH2]C(=O)Cc1cc(CF)n[nH]1", "anion": "[CH2-]C(=O)Cc1cc(CF)n[nH]1", "electron_affinity_ev": 2.665}
{"radical": "CC(=O)[CH]c1cc(CF)n[nH]1", "anion": "CC(=O)[CH-]c1cc(CF)n[nH]1", "electron_affinity_ev": 2.455}
{"radical": "CC(=O)CC1=CC(CF)=N[N]1", "anion": "CC(=O)Cc1cc(CF)n[n-]1", "electron_affinity_ev": 3.414}
{"radical": "[CH2]C(=O)Cc1cc(N(C)C)n[nH]1", "anion": "[CH2-]C(=O)Cc1cc(N(C)C)n[nH]1", "electron_affinity_ev": 2.490}
{"radical": "CC(=O)[CH]c1cc(N(C)C)n[nH]1", "anion": "CC(=O)[CH-]c1cc(N(C)C)n[nH]1", "electron_affinity_ev": 2.203}
{"radical": "CC(=O)CC1=CC(N(C)C)=N[N]1", "anion": "CC(=O)Cc1cc(N(C)C)n[n-]1", "electron_affinity_ev": 2.397}